Calculated positions (Å) and forces (kJ/mol/Å, ±0.9), distorted molecules. Atoms in the order of the SMILES, hydrogens last

CC#C[C@H]1CC[C@@H](Cc2ccccc2)C1

Energy above the relaxed shape: 33.6 kJ/mol

{"atoms": ["C", "C", "C", "C", "C", "C", "C", "C", "C", "C", "C", "C", "C", "C", "C", "H", "H", "H", "H", "H", "H", "H", "H", "H", "H", "H", "H", "H", "H", "H", "H", "H", "H"],
 "positions": [[1.256, 3.613, 1.475], [0.208, 2.623, 1.515], [-0.678, 1.785, 1.525], [-1.696, 0.744, 1.553], [-2.763, 0.966, 0.472], [-2.929, -0.356, -0.278], [-1.507, -0.965, -0.184], [-0.565, -0.325, -1.186], [0.797, -0.926, -1.16], [1.033, -2.178, -1.764], [2.288, -2.73, -1.709], [3.329, -2.1, -1.088], [3.125, -0.849, -0.481], [1.846, -0.282, -0.545], [-1.112, -0.716, 1.261], [1.014, 4.392, 0.739], [2.192, 3.216, 1.195], [1.338, 4.118, 2.43], [-2.126, 0.717, 2.55], [-2.443, 1.749, -0.236], [-3.697, 1.277, 0.907], [-3.27, -0.233, -1.292], [-3.657, -1.008, 0.254], [-1.563, -2.034, -0.4], [-0.52, 0.752, -1.018], [-0.982, -0.477, -2.219], [0.319, -2.714, -2.296], [2.518, -3.718, -2.178], [4.356, -2.513, -1.022], [3.959, -0.359, 0.048], [1.656, 0.694, -0.044], [-1.603, -1.418, 1.922], [-0.056, -0.733, 1.417]],
 "forces": [[-90.5, 128.5, -14.2], [-110.6, -119.8, -7.0], [100.8, 66.4, 16.2], [48.8, -82.9, -3.1], [-30.9, 29.2, -59.2], [42.7, -49.0, 94.8], [-91.3, -63.7, -16.9], [-46.4, 2.2, -114.0], [-15.5, -68.5, -60.7], [83.3, 119.8, 83.5], [67.1, -193.9, -88.8], [172.5, 122.5, 117.8], [2.3, -35.4, -11.2], [73.2, 106.9, 105.0], [-81.8, 131.5, -27.5], [1.6, -17.9, 13.4], [106.4, -59.0, -17.4], [16.4, 0.5, 20.4], [-18.1, 12.5, 7.0], [-9.1, -22.5, 38.2], [-32.5, 28.9, 13.3], [-11.2, 6.2, -37.7], [45.9, 30.3, -30.4], [14.0, -6.1, 2.5], [12.1, 1.3, 0.5], [18.8, 18.0, 82.5], [-146.1, -54.0, -65.5], [-51.2, 91.4, 34.0], [-90.5, 1.7, -23.2], [-58.6, -17.3, -36.6], [13.3, -74.9, -45.7], [-3.3, -16.9, 10.7], [68.5, -15.6, 19.3]]}

C[Si](C)(C)[C@H]1C(=O)N[C@@H]1S(C)(=O)=O

Energy above the relaxed shape: 134.4 kJ/mol

{"atoms": ["C", "Si", "C", "C", "C", "C", "O", "N", "C", "S", "C", "O", "O", "H", "H", "H", "H", "H", "H", "H", "H", "H", "H", "H", "H", "H", "H", "H"],
 "positions": [[0.441, -1.976, 1.652], [1.105, -0.295, 1.095], [2.629, -0.492, 0.033], [1.426, 0.722, 2.626], [-0.275, 0.446, 0.056], [0.387, 1.606, -0.737], [0.72, 2.743, -0.474], [-0.004, 1.05, -1.881], [-0.518, -0.218, -1.349], [-2.137, -0.614, -1.68], [-3.11, 0.831, -1.361], [-2.255, -0.802, -3.138], [-2.482, -1.684, -0.789], [-0.472, -1.991, 2.25], [1.212, -2.526, 2.199], [0.288, -2.612, 0.872], [2.983, 0.51, -0.277], [3.42, -0.974, 0.607], [2.454, -1.05, -0.837], [2.202, 0.457, 3.244], [1.723, 1.821, 2.198], [0.557, 0.831, 3.225], [-1.142, 0.619, 0.672], [0.341, 1.209, -2.826], [0.106, -1.074, -1.543], [-2.685, 1.767, -1.974], [-3.132, 1.115, -0.289], [-4.127, 0.617, -1.733]],
 "forces": [[105.2, 108.8, 178.1], [-40.6, -153.4, 106.8], [18.3, 140.5, 106.4], [-33.9, 339.5, -322.5], [167.9, -27.6, 28.8], [-282.8, 196.9, 187.1], [90.0, -95.8, -8.8], [26.7, -141.5, -320.4], [205.7, 208.2, 156.5], [-218.1, -62.1, -302.2], [48.3, 239.5, -44.2], [33.0, 8.0, 197.7], [2.1, 26.8, 1.1], [11.5, 33.5, 1.1], [3.0, 28.8, 39.1], [-72.8, -154.4, -250.3], [-2.0, -42.4, 15.8], [4.2, 1.0, -1.4], [-24.3, -86.0, -119.8], [188.5, -95.1, 117.9], [-76.3, -222.6, 108.8], [-89.5, 18.8, 42.1], [-23.9, 41.7, 2.6], [-14.8, 4.2, 25.9], [-2.3, -52.2, -24.4], [-77.6, -219.5, 122.2], [-2.1, -35.9, -63.4], [56.8, -7.9, 19.6]]}

COc1ccc(NC(=O)NNC(C)=O)cc1

Energy above the relaxed shape: 170.1 kJ/mol

{"atoms": ["C", "O", "C", "C", "C", "C", "N", "C", "O", "N", "N", "C", "C", "O", "C", "C", "H", "H", "H", "H", "H", "H", "H", "H", "H", "H", "H", "H", "H"],
 "positions": [[-4.775, -1.524, 2.448], [-4.288, -0.415, 1.641], [-2.97, -0.287, 1.396], [-2.633, 0.775, 0.684], [-1.243, 0.903, 0.222], [-0.352, 0.029, 0.615], [0.947, 0.283, 0.123], [2.076, -0.614, 0.229], [2.056, -1.706, 0.844], [3.271, -0.099, -0.246], [3.199, 0.952, -1.192], [3.212, 0.657, -2.51], [3.423, 1.796, -3.462], [2.986, -0.563, -2.903], [-0.736, -1.085, 1.385], [-2.056, -1.304, 1.731], [-4.568, -2.424, 1.765], [-5.844, -1.361, 2.55], [-4.236, -1.585, 3.448], [-3.394, 1.557, 0.369], [-0.977, 1.764, -0.332], [1.18, 1.07, -0.374], [3.875, -0.788, -0.452], [3.662, 1.844, -0.981], [4.446, 1.807, -3.704], [2.937, 1.539, -4.349], [3.117, 2.755, -2.983], [-0.063, -1.877, 1.544], [-2.355, -2.152, 2.252]],
 "forces": [[171.8, -39.1, -135.1], [-167.0, -7.8, 125.3], [-111.1, -262.4, 112.6], [220.9, 345.8, -279.1], [-531.0, 193.7, 79.3], [250.0, -182.0, 25.2], [273.8, -444.9, 162.6], [-260.4, -81.1, 207.4], [20.5, 247.2, -174.1], [-258.3, 377.7, 33.4], [64.0, 24.6, 80.1], [-136.4, -515.9, -210.7], [-40.5, 32.6, 206.4], [101.2, 455.9, 133.0], [-34.3, -44.0, -39.5], [85.1, 238.5, -84.5], [-46.9, 71.1, 151.9], [15.8, -1.8, 11.3], [-70.8, -1.7, -121.9], [102.2, -121.8, 53.4], [16.1, 59.6, -57.2], [-11.9, 205.0, -116.5], [258.4, -271.0, -111.1], [-25.4, -80.0, 53.7], [142.6, 28.6, -14.9], [-108.3, 2.8, -119.1], [16.0, -61.3, -73.2], [91.4, -45.7, 34.0], [-27.6, -122.4, 67.3]]}